# Electron affinities of radicals (computed, gas phase, 298.15 K, ±2 kJ/mol)

| radical | anion | electron affinity (kJ/mol) |
| --- | --- | --- |
| O=C1[CH]C([SiH3])C(=O)N1 | O=C1[CH-]C([SiH3])C(=O)N1 | 218 |
| O=C1[CH]C(c2ccc(Cl)cc2)C(=O)N1 | O=C1[CH-]C(c2ccc(Cl)cc2)C(=O)N1 | 242 |
| O=C1C[C](c2ccc(Cl)cc2)C(=O)N1 | O=C1C[C-](c2ccc(Cl)cc2)C(=O)N1 | 243 |
| O=C1C[C]([SiH3])C(=O)N1 | O=C1C[C-]([SiH3])C(=O)N1 | 250 |
| O=C1[CH]C(c2ccc(C(F)(F)F)cc2)C(=O)N1 | O=C1[CH-]C(c2ccc(C(F)(F)F)cc2)C(=O)N1 | 251 |
| O=C1C[C](c2ccc(C(F)(F)F)cc2)C(=O)N1 | O=C1C[C-](c2ccc(C(F)(F)F)cc2)C(=O)N1 | 267 |
| O=C1CC([SiH3])C(=O)[N]1 | O=C1CC([SiH3])C(=O)[N-]1 | 408 |
| O=C1CC(c2ccc(Cl)cc2)C(=O)[N]1 | O=C1CC(c2ccc(Cl)cc2)C(=O)[N-]1 | 419 |
| O=C1CC(c2ccc(C(F)(F)F)cc2)C(=O)[N]1 | O=C1CC(c2ccc(C(F)(F)F)cc2)C(=O)[N-]1 | 429 |